## Calculated reaction enthalpies from bond strengths (gas phase, 298.15 K, bond dissociation enthalpies in kcal/mol, ±0.5 kcal/mol)

NCNC(=O)CN + N → NCN + NCC(N)=O
Broken: C-N in NCNC(=O)CN 93.9, N-H in N 107.2
Formed: C-N in NCN 81.9, N-H in NCC(N)=O 113.4
ΔH = 201.1 - 195.3 = 5.8 kcal/mol